## Bond lengths and angles (calculated, isolated molecules, atoms numbered as in the SMILES, hydrogens last)

### C[C@H]1C[C@@H]([N+](=O)[O-])C(=O)O1

bond	length (Å)
C1-C2	1.505
C2-C3	1.528
C3-C4	1.512
C4-N5	1.493
N5=O6	1.218
N5-O7	1.220
C4-C8	1.532
C8=O9	1.190
C8-O10	1.346
O10-C2	1.448
C1-H11	1.089
C1-H12	1.088
C1-H13	1.087
C2-H14	1.092
C3-H15	1.089
C3-H16	1.086
C4-H17	1.087

angle	value (degrees)
C1-C2-C3	114.9
C1-C2-O10	108.8
C3-C2-O10	104.7
C2-C3-C4	101.6
C3-C4-N5	114.4
C3-C4-C8	103.1
N5-C4-C8	109.2
C4-N5-O6	117.0
C4-N5-O7	117.0
O6-N5-O7	126.0
C4-C8-O9	127.2
C4-C8-O10	108.3
O9-C8-O10	124.5
C8-O10-C2	111.3

### Nc1ccc(Br)c(C(=O)O)c1

bond	length (Å)
N1-C2	1.393
C2:C3	1.396
C3:C4	1.385
C4:C5	1.391
C5-Br6	1.885
C5:C7	1.397
C7-C8	1.488
C8=O9	1.202
C8-O10	1.354
C7:C11	1.397
C11:C2	1.392
N1-H12	1.006
N1-H13	1.006
C3-H14	1.082
C4-H15	1.080
O10-H16	0.965
C11-H17	1.080

angle	value (degrees)
N1-C2-C3	120.8
N1-C2-C11	120.7
C3-C2-C11	118.4
C2-C3-C4	120.5
C3-C4-C5	120.8
C4-C5-Br6	116.8
C4-C5-C7	119.5
Br6-C5-C7	123.6
C5-C7-C8	122.8
C5-C7-C11	119.1
C8-C7-C11	118.1
C7-C8-O9	126.1
C7-C8-O10	111.9
O9-C8-O10	122.0

### C[C@H]1[C@H](/C=N/O)[C@@H](O)CO[C@@H]2CCC[C@]21P(C)C

bond	length (Å)
C1-C2	1.535
C2-C3	1.558
C3-C4	1.504
C4=N5	1.273
N5-O6	1.404
C3-C7	1.545
C7-O8	1.418
C7-C9	1.523
C9-O10	1.407
O10-C11	1.408
C11-C12	1.522
C12-C13	1.539
C13-C14	1.544
C14-C15	1.547
C15-P16	1.889
P16-C17	1.840
P16-C18	1.836
C15-C2	1.559
C15-C11	1.543
C1-H19	1.089
C1-H20	1.087
C1-H21	1.091
C2-H22	1.093
C3-H23	1.095
C4-H24	1.087
O6-H25	0.960
C7-H26	1.095
O8-H27	0.961
C9-H28	1.087
C9-H29	1.097
C11-H30	1.099
C12-H31	1.088
C12-H32	1.089
C13-H33	1.089
C13-H34	1.088
C14-H35	1.093
C14-H36	1.089
C17-H37	1.089
C17-H38	1.091
C17-H39	1.090
C18-H40	1.087
C18-H41	1.091
C18-H42	1.091

angle	value (degrees)
C1-C2-C3	110.9
C1-C2-C15	111.8
C3-C2-C15	115.7
C2-C3-C4	107.4
C2-C3-C7	113.3
C4-C3-C7	110.9
C3-C4-N5	120.9
C4-N5-O6	110.7
C3-C7-O8	111.9
C3-C7-C9	115.0
O8-C7-C9	102.0
C7-C9-O10	115.7
C9-O10-C11	112.7
O10-C11-C12	111.5